# Isomers of C7H10O3, calculated (isolated molecules, 298.15 K, from a machine-learned potential, ±0.8 kJ/mol)

isomer,relative enthalpy (kJ/mol)
C=C/C=C(\O)C(=O)COC,0.0
C=C/C=C(/O)C(=O)COC,20.0